**Geometry, calculated (isolated molecules, Å, at the energy minimum)**

21
C7H11ClO2
H 2.640 -2.036 -1.383
H 0.200 -3.808 0.474
H -2.714 0.930 -0.297
H 0.772 0.074 -0.734
H 0.574 0.240 1.012
C 2.165 -1.971 0.499
C 0.687 -1.775 0.325
C -1.706 3.396 -0.463
H 0.101 2.180 -0.145
O -1.134 -0.271 -0.022
C -0.972 2.125 -0.258
O 2.906 -1.510 -0.626
H -1.286 3.992 -1.267
H 2.375 -3.023 0.706
H -2.762 3.225 -0.654
C -0.164 -2.800 0.335
C 0.269 -0.351 0.140
H 2.531 -1.382 1.340
C -1.637 0.967 -0.198
H -1.226 -2.652 0.216
Cl -1.619 4.451 0.999
SMILES: C=C(CO)CO/C=C/CCl